Calculated deprotonation enthalpies (gas phase, 298.15 K, from a machine-learned potential, ±0.02 eV)

COc1ncc(S(C)(=O)=O)cn1

| ion formed | atom | deprotonation enthalpy (eV) |
| --- | --- | --- |
| [CH2-]S(=O)(=O)c1cnc(OC)nc1 | C | 15.458 |

COc1ncc(S)cn1

| ion formed | atom | deprotonation enthalpy (eV) |
| --- | --- | --- |
| COc1ncc([S-])cn1 | S | 14.375 |